Calculated bond dissociation enthalpies (isolated molecules, 298.15 K, from a machine-learned potential, ±2 kJ/mol):

**FC(F)(F)OC(=Cc1cccs1)C1CC1**

bond	radicals formed	bond dissociation enthalpy (kJ/mol)
C-F	fluorine atom ([F]) + F[C](F)OC(=Cc1cccs1)C1CC1	532.3
C-C	[CH]=C(OC(F)(F)F)C1CC1 + [c]1cccs1	522.9
C-H	FC(F)(F)OC(=Cc1cc[c]s1)C1CC1 + hydrogen atom ([H])	491.7
C-H	FC(F)(F)OC(=Cc1c[c]cs1)C1CC1 + hydrogen atom ([H])	484.1
C-H	FC(F)(F)OC(=Cc1[c]ccs1)C1CC1 + hydrogen atom ([H])	483.9
C-C	FC(F)(F)O[C]=Cc1cccs1 + [CH]1CC1	476.5
C-H	FC(F)(F)OC(=Cc1cccs1)C1[CH]C1 + hydrogen atom ([H])	459.7
C-O	[O]C(F)(F)F + [C](=Cc1cccs1)C1CC1	446.6
C-H	FC(F)(F)OC(=[C]c1cccs1)C1CC1 + hydrogen atom ([H])	431.0
C-H	FC(F)(F)OC(=Cc1cccs1)[C]1CC1 + hydrogen atom ([H])	382.1
C-O	F[C](F)F + [O]C(=Cc1cccs1)C1CC1	270.2

**FCC(=C[SiH3])C1CC1**

bond	radicals formed	bond dissociation enthalpy (kJ/mol)
C-H	FCC(=C[SiH3])C1[CH]C1 + hydrogen atom ([H])	455.5
C-C	FC[C]=C[SiH3] + [CH]1CC1	445.8
C-H	FCC(=[C][SiH3])C1CC1 + hydrogen atom ([H])	432.0
C-Si	[CH]=C(CF)C1CC1 + [SiH3]	408.4
C-F	fluorine atom ([F]) + [CH2]C(=C[SiH3])C1CC1	406.3
C-C	[CH2]F + [SiH3]C=[C]C1CC1	401.6
C-H	FCC(=C[SiH3])[C]1CC1 + hydrogen atom ([H])	394.7
Si-H	FCC(=C[SiH2])C1CC1 + hydrogen atom ([H])	374.7
C-H	F[CH]C(=C[SiH3])C1CC1 + hydrogen atom ([H])	351.6

**Fc1ccc(C=C(C(F)F)C2CC2)cc1**

bond	radicals formed	bond dissociation enthalpy (kJ/mol)
C-F	fluorine atom ([F]) + FC(F)C(=Cc1cc[c]cc1)C1CC1	529.7
C-C	Fc1cc[c]cc1 + [CH]=C(C(F)F)C1CC1	489.6
C-H	Fc1[c]cc(C=C(C(F)F)C2CC2)cc1 + hydrogen atom ([H])	482.5
C-H	Fc1c[c]c(C=C(C(F)F)C2CC2)cc1 + hydrogen atom ([H])	473.7
C-C	Fc1ccc(C=[C]C(F)F)cc1 + [CH]1CC1	461.8
C-H	Fc1ccc(C=C(C(F)F)C2[CH]C2)cc1 + hydrogen atom ([H])	454.6
C-F	F[CH]C(=Cc1ccc(F)cc1)C1CC1 + fluorine atom ([F])	429.7
C-H	Fc1ccc([C]=C(C(F)F)C2CC2)cc1 + hydrogen atom ([H])	429.1
C-C	Fc1ccc(C=[C]C2CC2)cc1 + F[CH]F	415.8
C-H	Fc1ccc(C=C([C]2CC2)C(F)F)cc1 + hydrogen atom ([H])	387.2
C-H	F[C](F)C(=Cc1ccc(F)cc1)C1CC1 + hydrogen atom ([H])	370.4

**Fc1ccc(C=C(C2CCC2)C2CC2)cc1**

bond	radicals formed	bond dissociation enthalpy (kJ/mol)
C-F	fluorine atom ([F]) + [c]1ccc(C=C(C2CCC2)C2CC2)cc1	530.0
C-C	Fc1cc[c]cc1 + [CH]=C(C1CCC1)C1CC1	486.6
C-H	Fc1[c]cc(C=C(C2CCC2)C2CC2)cc1 + hydrogen atom ([H])	481.0
C-H	Fc1c[c]c(C=C(C2CCC2)C2CC2)cc1 + hydrogen atom ([H])	472.9
C-H	Fc1ccc(C=C(C2[CH]C2)C2CCC2)cc1 + hydrogen atom ([H])	456.0
C-C	Fc1ccc(C=[C]C2CCC2)cc1 + [CH]1CC1	441.1
C-H	Fc1ccc([C]=C(C2CCC2)C2CC2)cc1 + hydrogen atom ([H])	426.1
C-H	Fc1ccc(C=C(C2C[CH]C2)C2CC2)cc1 + hydrogen atom ([H])	424.2
C-H	Fc1ccc(C=C(C2[CH]CC2)C2CC2)cc1 + hydrogen atom ([H])	420.8
C-C	Fc1ccc(C=[C]C2CC2)cc1 + [CH]1CCC1	404.4
C-H	Fc1ccc(C=C([C]2CC2)C2CCC2)cc1 + hydrogen atom ([H])	389.0
C-H	Fc1ccc(C=C([C]2CCC2)C2CC2)cc1 + hydrogen atom ([H])	341.6

**N#CC=C(C1CC1)[N+](=O)[O-]**

bond	radicals formed	bond dissociation enthalpy (kJ/mol)
C-C	[C]#N + [CH]=C(C1CC1)[N+](=O)[O-]	547.7
C-C	N#CC=[C][N+](=O)[O-] + [CH]1CC1	506.6
C-H	N#CC=C(C1[CH]C1)[N+](=O)[O-] + hydrogen atom ([H])	459.7
C-H	N#C[C]=C(C1CC1)[N+](=O)[O-] + hydrogen atom ([H])	454.3
C-H	N#CC=C([C]1CC1)[N+](=O)[O-] + hydrogen atom ([H])	383.7
C-N	N#CC=[C]C1CC1 + O=[N+][O-]	272.2

**N#CC=C(c1ccc(Cl)cc1)C1CC1**

bond	radicals formed	bond dissociation enthalpy (kJ/mol)
C-C	[C]#N + [CH]=C(c1ccc(Cl)cc1)C1CC1	557.2
C-H	N#CC=C(c1c[c]c(Cl)cc1)C1CC1 + hydrogen atom ([H])	479.5
C-C	N#CC=[C]C1CC1 + Clc1cc[c]cc1	474.8
C-H	N#CC=C(c1[c]cc(Cl)cc1)C1CC1 + hydrogen atom ([H])	468.5
C-H	N#CC=C(c1ccc(Cl)cc1)C1[CH]C1 + hydrogen atom ([H])	456.4
C-C	N#CC=[C]c1ccc(Cl)cc1 + [CH]1CC1	442.3
C-H	N#C[C]=C(c1ccc(Cl)cc1)C1CC1 + hydrogen atom ([H])	440.7
C-Cl	N#CC=C(c1cc[c]cc1)C1CC1 + chlorine atom ([Cl])	406.0
C-H	N#CC=C([C]1CC1)c1ccc(Cl)cc1 + hydrogen atom ([H])	385.6

**N#CCC(=CO)C1CC1**

bond	radicals formed	bond dissociation enthalpy (kJ/mol)
C-C	N#CC[C]=CO + [CH]1CC1	475.2
C-O	[CH]=C(CC#N)C1CC1 + hydroxyl radical ([OH])	462.9
C-H	N#CCC(=[C]O)C1CC1 + hydrogen atom ([H])	462.4
C-H	N#CCC(=CO)C1[CH]C1 + hydrogen atom ([H])	451.5
C-C	[C]#N + [CH2]C(=CO)C1CC1	442.7
C-H	N#CCC(=CO)[C]1CC1 + hydrogen atom ([H])	394.6
C-C	[CH2]C#N + OC=[C]C1CC1	387.8
O-H	N#CCC(=C[O])C1CC1 + hydrogen atom ([H])	338.6
C-H	N#C[CH]C(=CO)C1CC1 + hydrogen atom ([H])	332.8

**N#CCC(=C[SiH3])C1CC1**

bond	radicals formed	bond dissociation enthalpy (kJ/mol)
C-H	N#CCC(=C[SiH3])C1[CH]C1 + hydrogen atom ([H])	456.1
C-C	N#CC[C]=C[SiH3] + [CH]1CC1	449.2
C-C	[C]#N + [CH2]C(=C[SiH3])C1CC1	442.0
C-H	N#CCC(=[C][SiH3])C1CC1 + hydrogen atom ([H])	431.7
C-Si	[CH]=C(CC#N)C1CC1 + [SiH3]	408.1
C-H	N#CCC(=C[SiH3])[C]1CC1 + hydrogen atom ([H])	394.3
Si-H	N#CCC(=C[SiH2])C1CC1 + hydrogen atom ([H])	376.6
C-C	[CH2]C#N + [SiH3]C=[C]C1CC1	367.5
C-H	N#C[CH]C(=C[SiH3])C1CC1 + hydrogen atom ([H])	339.8